# Conformers of N[C@]12CCCC[C@H]1[C@@](O)(S(=O)(=O)C1CCCCC1)C2 (calculated, gas phase, atoms numbered as in the SMILES, hydrogens last, ±0.004 eV)

| conformer | shape | relative energy (eV) |
| --- | --- | --- |
| 1 | H20-N1-C2-C3 -177°; C7-C8-O9-H31 75°; C7-C8-S10-O11 -75°; C8-S10-C13-C14 140° | 0.000 |
| 2 | H20-N1-C2-C3 57°; C7-C8-O9-H31 -50°; C7-C8-S10-O11 75°; C8-S10-C13-C14 87°; hydrogen bond O9-H···N1 2.07 Å | 0.046 |
| 3 | H20-N1-C2-C3 -60°; C7-C8-O9-H31 -49°; C7-C8-S10-O11 81°; C8-S10-C13-C14 179°; hydrogen bond O9-H···N1 1.96 Å | 0.117 |
| 4 | H20-N1-C2-C3 178°; C7-C8-O9-H31 -179°; C7-C8-S10-O11 -166°; C8-S10-C13-C14 179°; hydrogen bond N1-H···O9 2.26 Å; hydrogen bond O9-H···O11 2.17 Å | 0.190 |
| 5 | H20-N1-C2-C3 -175°; C7-C8-O9-H31 53°; C7-C8-S10-O11 19°; C8-S10-C13-C14 61° | 0.206 |